Vibrations (calculated, isolated molecules, harmonic)

**CC(=O)[C@@]12CC[C@@H](CO/N=C\c3nnc[nH]3)O[C@@H]1CCOC2, C14H20N4O4**

Frequencies (harmonic, cm-1): 23, 37, 53, 66, 87, 94, 109, 145, 155, 162, 175, 190, 208, 221, 270, 282, 291, 326, 336, 349, 370, 401, 415, 460, 492, 507, 529, 549, 586, 615, 623, 635, 661, 694, 711, 731, 743, 804, 844, 851, 868, 876, 902, 905, 913, 939, 958, 964, 971, 980, 1011, 1026, 1030, 1034, 1049, 1058, 1062, 1097, 1102, 1128, 1140, 1147, 1149, 1165, 1182, 1201, 1222, 1225, 1247, 1264, 1272, 1301, 1306, 1309, 1340, 1345, 1359, 1366, 1376, 1383, 1389, 1393, 1399, 1408, 1414, 1422, 1427, 1441, 1475, 1483, 1486, 1492, 1497, 1501, 1506, 1509, 1514, 1543, 1683, 1747, 2982, 2997, 3001, 3046, 3046, 3052, 3055, 3059, 3062, 3092, 3098, 3104, 3114, 3122, 3126, 3143, 3163, 3215, 3285, 3648
Zero-point energy: 915.8 kJ/mol
Entropy at 298.15 K (vibrations below 60 cm^-1 counted as 60): 599.2 J/(mol K)
Rotational constants (GHz): 0.565, 0.183, 0.152

**CC(=O)[C@@]12CC[C@@H](CO/N=C\c3nnc[nH]3)O[C@H]1CCOC2, C14H20N4O4**

Frequencies (harmonic, cm-1): 21, 40, 52, 71, 83, 100, 131, 140, 162, 183, 191, 207, 208, 246, 248, 283, 294, 323, 334, 343, 398, 421, 434, 449, 487, 493, 531, 534, 570, 616, 622, 656, 672, 679, 718, 725, 776, 812, 835, 861, 869, 880, 902, 915, 920, 949, 955, 972, 978, 989, 1004, 1027, 1033, 1033, 1044, 1064, 1071, 1116, 1120, 1130, 1145, 1154, 1162, 1175, 1183, 1196, 1204, 1228, 1238, 1249, 1264, 1278, 1305, 1314, 1334, 1346, 1358, 1360, 1368, 1376, 1382, 1393, 1405, 1412, 1415, 1421, 1435, 1440, 1475, 1487, 1490, 1492, 1496, 1498, 1508, 1511, 1518, 1545, 1682, 1757, 2910, 2956, 2987, 2991, 3016, 3044, 3047, 3053, 3065, 3072, 3097, 3107, 3113, 3119, 3121, 3127, 3164, 3216, 3288, 3601
Zero-point energy: 915.2 kJ/mol
Entropy at 298.15 K (vibrations below 60 cm^-1 counted as 60): 593.7 J/(mol K)
Rotational constants (GHz): 0.488, 0.196, 0.166

**CC(=O)[C@@]12CC[C@@](Cl)(Br)C[C@@H]1S[C@@H](O)C2, C10H14BrClO2S**

Frequencies (harmonic, cm-1): 52, 72, 92, 114, 146, 162, 172, 187, 197, 247, 260, 306, 328, 341, 368, 386, 407, 413, 444, 499, 513, 535, 551, 590, 595, 617, 677, 747, 762, 787, 846, 904, 918, 941, 971, 974, 1004, 1020, 1045, 1055, 1092, 1118, 1128, 1159, 1163, 1201, 1215, 1236, 1246, 1254, 1298, 1314, 1318, 1334, 1352, 1368, 1378, 1384, 1404, 1468, 1474, 1480, 1482, 1485, 1494, 1499, 1750, 3048, 3049, 3052, 3053, 3068, 3099, 3100, 3114, 3115, 3121, 3125, 3127, 3164, 3743
Zero-point energy: 606.0 kJ/mol
Entropy at 298.15 K (vibrations below 60 cm^-1 counted as 60): 513.0 J/(mol K)
Rotational constants (GHz): 0.673, 0.260, 0.230

**CC(=O)[C@@]12CC[C@@](Cl)(Br)C[C@H]1S[C@@H](O)C2, C10H14BrClO2S**

Frequencies (harmonic, cm-1): 56, 79, 99, 108, 121, 126, 157, 172, 199, 224, 248, 262, 286, 334, 356, 376, 392, 413, 426, 445, 478, 506, 562, 595, 617, 639, 666, 744, 767, 787, 870, 893, 918, 931, 974, 976, 1004, 1019, 1034, 1047, 1089, 1125, 1146, 1150, 1160, 1182, 1191, 1215, 1245, 1264, 1290, 1312, 1332, 1345, 1354, 1365, 1376, 1384, 1389, 1404, 1475, 1478, 1485, 1490, 1493, 1500, 1759, 3041, 3049, 3051, 3053, 3058, 3081, 3093, 3101, 3116, 3116, 3138, 3153, 3160, 3803
Zero-point energy: 603.6 kJ/mol
Entropy at 298.15 K (vibrations below 60 cm^-1 counted as 60): 522.3 J/(mol K)
Rotational constants (GHz): 0.713, 0.238, 0.224

**CC(=O)[C@@]12CC[C@@](Cl)(Br)C[C@H]1S[C@H](O)C2, C10H14BrClO2S**

Frequencies (harmonic, cm-1): 36, 53, 80, 102, 134, 169, 183, 215, 219, 249, 252, 284, 300, 316, 364, 386, 396, 413, 431, 448, 474, 498, 549, 594, 614, 640, 671, 724, 753, 782, 869, 897, 926, 936, 966, 989, 999, 1003, 1029, 1064, 1088, 1122, 1152, 1156, 1170, 1186, 1205, 1243, 1248, 1262, 1287, 1300, 1324, 1340, 1349, 1368, 1380, 1391, 1402, 1413, 1466, 1471, 1483, 1488, 1490, 1504, 1755, 3036, 3044, 3046, 3051, 3069, 3074, 3080, 3085, 3115, 3130, 3132, 3147, 3165, 3833
Zero-point energy: 604.5 kJ/mol
Entropy at 298.15 K (vibrations below 60 cm^-1 counted as 60): 518.7 J/(mol K)
Rotational constants (GHz): 0.679, 0.240, 0.217

**CC(=O)[C@@]12CC[C@](Cl)(Br)C[C@@H]1S[C@@H](O)C2, C10H14BrClO2S**

Frequencies (harmonic, cm-1): 50, 74, 104, 122, 149, 152, 177, 182, 193, 238, 263, 278, 321, 365, 373, 391, 398, 414, 447, 481, 517, 536, 588, 593, 606, 617, 677, 747, 748, 788, 844, 902, 908, 942, 971, 974, 1001, 1022, 1045, 1053, 1089, 1119, 1129, 1156, 1162, 1200, 1216, 1237, 1249, 1256, 1298, 1314, 1319, 1333, 1351, 1367, 1377, 1384, 1403, 1468, 1474, 1480, 1481, 1484, 1495, 1499, 1749, 3047, 3052, 3058, 3060, 3070, 3100, 3101, 3114, 3117, 3123, 3126, 3127, 3165, 3744
Zero-point energy: 606.2 kJ/mol
Entropy at 298.15 K (vibrations below 60 cm^-1 counted as 60): 512.8 J/(mol K)
Rotational constants (GHz): 0.718, 0.231, 0.208